# Calculated proton affinities of CSCN=CCC(=O)O (isolated molecules, 298.15 K, ±0.02 eV)

ion formed,atom,proton affinity (eV)
CSC[NH+]=CCC(=O)O,N,9.753
C[SH+]CN=CCC(=O)O,S,8.902